## Calculated tautomers (isolated molecules, 298.15 K, ±0.5 kcal/mol)

| tautomer A | tautomer B | ΔH (A to B) (kcal/mol) | ΔG (A to B) (kcal/mol) | B at equilibrium (%) |
| --- | --- | --- | --- | --- |
| CC(=O)OC1CCC(C#N)C(Cl)C1 | C=C(O)OC1CCC(C#N)C(Cl)C1 | 26.6 | 27.3 | <1 |
| O=C(O)C1CC(c2ccccc2)C(=O)O1 | O=C1OC(=C(O)O)CC1c1ccccc1 | 24.0 | 23.2 | <1 |
| O=C(O)C1CC(c2ccccc2)C(=O)O1 | OC(O)=C1CC(c2ccccc2)=C(O)O1 | 43.1 | 41.6 | <1 |
| O=C(O)C1CC(c2ccccc2)C(=O)O1 | O=C(O)C1CC(c2ccccc2)=C(O)O1 | 18.4 | 18.4 | <1 |
| CC(=O)CC=CC(F)(F)F | C=C(O)C=CCC(F)(F)F | 5.7 | 6.7 | <1 |
| CC(=O)CC=CC(F)(F)F | CC(=O)C=CCC(F)(F)F | -3.8 | -3.3 | >99 |
| CC(=O)CC=CC(F)(F)F | C=C(O)CC=CC(F)(F)F | 11.0 | 11.8 | <1 |
| CC(=O)CC=CC(F)(F)F | CC(O)=CC=CC(F)(F)F | 4.8 | 5.4 | <1 |